Bond strengths (calculated, isolated molecules, 298.15 K, ±0.6 kcal/mol)

**Cc1ccc2ccc(F)nc2c1**

| bond | radicals formed | bond dissociation enthalpy (kcal/mol) |
| --- | --- | --- |
| C-C | methyl radical ([CH3]) + Fc1ccc2cc[c]cc2n1 | 104.0 |
| C-F | Cc1ccc2cc[c]nc2c1 + fluorine atom ([F]) | 126.0 |
| C-H | [CH2]c1ccc2ccc(F)nc2c1 + hydrogen atom ([H]) | 89.3 |
| C-H | Cc1[c]cc2ccc(F)nc2c1 + hydrogen atom ([H]) | 113.0 |
| C-H | Cc1c[c]c2ccc(F)nc2c1 + hydrogen atom ([H]) | 112.9 |
| C-H | Cc1ccc2[c]cc(F)nc2c1 + hydrogen atom ([H]) | 113.2 |
| C-H | Cc1ccc2c[c]c(F)nc2c1 + hydrogen atom ([H]) | 115.1 |
| C-H | Cc1[c]c2nc(F)ccc2cc1 + hydrogen atom ([H]) | 115.1 |

**Cc1ccc2ccc(N(C)C)cc2n1**

| bond | radicals formed | bond dissociation enthalpy (kcal/mol) |
| --- | --- | --- |
| C-C | methyl radical ([CH3]) + CN(C)c1ccc2cc[c]nc2c1 | 98.6 |
| C-N | Cc1ccc2cc[c]cc2n1 + C[N]C | 95.4 |
| C-N | C[N]c1ccc2ccc(C)nc2c1 + methyl radical ([CH3]) | 69.7 |
| C-H | [CH2]c1ccc2ccc(N(C)C)cc2n1 + hydrogen atom ([H]) | 90.9 |
| C-H | Cc1[c]cc2ccc(N(C)C)cc2n1 + hydrogen atom ([H]) | 112.8 |
| C-H | Cc1c[c]c2ccc(N(C)C)cc2n1 + hydrogen atom ([H]) | 112.1 |
| C-H | Cc1ccc2[c]cc(N(C)C)cc2n1 + hydrogen atom ([H]) | 112.5 |
| C-H | Cc1ccc2c[c]c(N(C)C)cc2n1 + hydrogen atom ([H]) | 111.1 |
| C-H | [CH2]N(C)c1ccc2ccc(C)nc2c1 + hydrogen atom ([H]) | 90.0 |
| C-H | Cc1ccc2ccc(N(C)C)[c]c2n1 + hydrogen atom ([H]) | 114.1 |

**Cc1ccc2ccc(S(C)(=O)=O)cc2n1**

| bond | radicals formed | bond dissociation enthalpy (kcal/mol) |
| --- | --- | --- |
| C-C | methyl radical ([CH3]) + CS(=O)(=O)c1ccc2cc[c]nc2c1 | 99.9 |
| C-S | Cc1ccc2cc[c]cc2n1 + C[S](=O)=O | 82.6 |
| C-S | Cc1ccc2ccc([S](=O)=O)cc2n1 + methyl radical ([CH3]) | 71.8 |
| C-H | [CH2]c1ccc2ccc(S(C)(=O)=O)cc2n1 + hydrogen atom ([H]) | 90.9 |
| C-H | Cc1[c]cc2ccc(S(C)(=O)=O)cc2n1 + hydrogen atom ([H]) | 112.8 |
| C-H | Cc1c[c]c2ccc(S(C)(=O)=O)cc2n1 + hydrogen atom ([H]) | 112.6 |
| C-H | Cc1ccc2[c]cc(S(C)(=O)=O)cc2n1 + hydrogen atom ([H]) | 113.1 |
| C-H | Cc1ccc2c[c]c(S(C)(=O)=O)cc2n1 + hydrogen atom ([H]) | 114.8 |
| C-H | [CH2]S(=O)(=O)c1ccc2ccc(C)nc2c1 + hydrogen atom ([H]) | 104.2 |
| C-H | Cc1ccc2ccc(S(C)(=O)=O)[c]c2n1 + hydrogen atom ([H]) | 116.4 |

**Cc1ccc2ccc(S)nc2c1**

| bond | radicals formed | bond dissociation enthalpy (kcal/mol) |
| --- | --- | --- |
| C-C | methyl radical ([CH3]) + Sc1ccc2cc[c]cc2n1 | 103.8 |
| C-S | Cc1ccc2cc[c]nc2c1 + sulfanyl radical ([SH]) | 84.6 |
| C-H | [CH2]c1ccc2ccc(S)nc2c1 + hydrogen atom ([H]) | 89.2 |
| C-H | Cc1[c]cc2ccc(S)nc2c1 + hydrogen atom ([H]) | 113.0 |
| C-H | Cc1c[c]c2ccc(S)nc2c1 + hydrogen atom ([H]) | 112.8 |
| C-H | Cc1ccc2[c]cc(S)nc2c1 + hydrogen atom ([H]) | 112.5 |
| C-H | Cc1ccc2c[c]c(S)nc2c1 + hydrogen atom ([H]) | 113.6 |
| S-H | Cc1ccc2ccc([S])nc2c1 + hydrogen atom ([H]) | 86.7 |
| C-H | Cc1[c]c2nc(S)ccc2cc1 + hydrogen atom ([H]) | 114.9 |

**Cc1ccc2ccc([N+](=O)[O-])nc2c1**

| bond | radicals formed | bond dissociation enthalpy (kcal/mol) |
| --- | --- | --- |
| C-C | methyl radical ([CH3]) + O=[N+]([O-])c1ccc2cc[c]cc2n1 | 104.5 |
| C-H | [CH2]c1ccc2ccc([N+](=O)[O-])nc2c1 + hydrogen atom ([H]) | 89.4 |
| C-H | Cc1[c]cc2ccc([N+](=O)[O-])nc2c1 + hydrogen atom ([H]) | 113.0 |
| C-H | Cc1c[c]c2ccc([N+](=O)[O-])nc2c1 + hydrogen atom ([H]) | 113.2 |
| C-H | Cc1ccc2[c]cc([N+](=O)[O-])nc2c1 + hydrogen atom ([H]) | 113.3 |
| C-H | Cc1ccc2c[c]c([N+](=O)[O-])nc2c1 + hydrogen atom ([H]) | 115.4 |
| C-H | Cc1[c]c2nc([N+](=O)[O-])ccc2cc1 + hydrogen atom ([H]) | 115.5 |
| C-N | Cc1ccc2cc[c]nc2c1 + O=[N+][O-] | 65.8 |

**Clc1ccc2ccc(-c3ccccc3)cc2n1**

| bond | radicals formed | bond dissociation enthalpy (kcal/mol) |
| --- | --- | --- |
| C-Cl | chlorine atom ([Cl]) + [c]1ccc2ccc(-c3ccccc3)cc2n1 | 92.4 |
| C-C | Clc1ccc2cc[c]cc2n1 + phenyl radical ([c]1ccccc1) | 118.4 |
| C-H | Clc1[c]cc2ccc(-c3ccccc3)cc2n1 + hydrogen atom ([H]) | 114.6 |
| C-H | Clc1c[c]c2ccc(-c3ccccc3)cc2n1 + hydrogen atom ([H]) | 112.9 |
| C-H | Clc1ccc2[c]cc(-c3ccccc3)cc2n1 + hydrogen atom ([H]) | 113.0 |
| C-H | Clc1ccc2c[c]c(-c3ccccc3)cc2n1 + hydrogen atom ([H]) | 112.9 |
| C-H | Clc1ccc2ccc(-c3[c]cccc3)cc2n1 + hydrogen atom ([H]) | 112.3 |
| C-H | Clc1ccc2ccc(-c3c[c]ccc3)cc2n1 + hydrogen atom ([H]) | 112.7 |
| C-H | Clc1ccc2ccc(-c3cc[c]cc3)cc2n1 + hydrogen atom ([H]) | 113.0 |
| C-H | Clc1ccc2ccc(-c3ccccc3)[c]c2n1 + hydrogen atom ([H]) | 115.1 |

**Clc1ccc2ccc(Br)cc2n1**

| bond | radicals formed | bond dissociation enthalpy (kcal/mol) |
| --- | --- | --- |
| C-Cl | chlorine atom ([Cl]) + Brc1ccc2cc[c]nc2c1 | 92.4 |
| C-Br | Clc1ccc2cc[c]cc2n1 + bromine atom ([Br]) | 81.8 |
| C-H | Clc1[c]cc2ccc(Br)cc2n1 + hydrogen atom ([H]) | 114.8 |
| C-H | Clc1c[c]c2ccc(Br)cc2n1 + hydrogen atom ([H]) | 113.1 |
| C-H | Clc1ccc2[c]cc(Br)cc2n1 + hydrogen atom ([H]) | 113.2 |
| C-H | Clc1ccc2c[c]c(Br)cc2n1 + hydrogen atom ([H]) | 114.6 |
| C-H | Clc1ccc2ccc(Br)[c]c2n1 + hydrogen atom ([H]) | 116.5 |

**Clc1ccc2ccc(C3CC3)cc2n1**

| bond | radicals formed | bond dissociation enthalpy (kcal/mol) |
| --- | --- | --- |
| C-Cl | chlorine atom ([Cl]) + [c]1ccc2ccc(C3CC3)cc2n1 | 92.3 |
| C-C | Clc1ccc2cc[c]cc2n1 + [CH]1CC1 | 113.3 |
| C-H | Clc1[c]cc2ccc(C3CC3)cc2n1 + hydrogen atom ([H]) | 114.5 |
| C-H | Clc1c[c]c2ccc(C3CC3)cc2n1 + hydrogen atom ([H]) | 112.7 |
| C-H | Clc1ccc2[c]cc(C3CC3)cc2n1 + hydrogen atom ([H]) | 112.7 |
| C-H | Clc1ccc2c[c]c(C3CC3)cc2n1 + hydrogen atom ([H]) | 112.3 |
| C-H | Clc1ccc2ccc([C]3CC3)cc2n1 + hydrogen atom ([H]) | 96.9 |
| C-H | Clc1ccc2ccc(C3[CH]C3)cc2n1 + hydrogen atom ([H]) | 108.2 |
| C-H | Clc1ccc2ccc(C3CC3)[c]c2n1 + hydrogen atom ([H]) | 114.8 |